Tautomeric equilibria, calculated (gas phase, 298.15 K, ±2 kJ/mol)

tautomer A	tautomer B	ΔH (A to B) (kJ/mol)	ΔG (A to B) (kJ/mol)	B at equilibrium (%)
CS(=O)(=O)CNC(=O)NCS	CS(=O)(=O)CNC(O)=NCS	66.9	67.5	<1
CS(=O)(=O)CNC(=O)NCS	CS(=O)(=O)CN=C(O)NCS	56.9	58.3	<1
CS(=O)(=O)CNC(=O)NCS(C)(=O)=O	CS(=O)(=O)CN=C(O)NCS(C)(=O)=O	52.1	53.7	<1